**Conformers, calculated (gas phase, atoms numbered as in the SMILES, hydrogens last, machine-learned potential, ±0.4 kJ/mol)**

CS(=O)(=O)c1ccc(B(O)O)cc1S(=O)(=O)C1CCSCC1

| conformer | shape | energy above the lowest (kJ/mol) |
| --- | --- | --- |
| 1 | C1-S2-C5-C6 104°; C7-C8-B9-O10 172°; C8-B9-O10-H28 179°; C8-B9-O11-H29 -2°; C12-C13-S14-O15 -11°; S14 on C17 equatorial | 0.0 |
| 2 | C1-S2-C5-C6 103°; C7-C8-B9-O10 -2°; C8-B9-O10-H28 180°; C8-B9-O11-H29 179°; C12-C13-S14-O15 -139° | 21.6 |
| 3 | C1-S2-C5-C6 23°; C7-C8-B9-O10 170°; C8-B9-O10-H28 -3°; C8-B9-O11-H29 179°; C12-C13-S14-O15 140°; S14 on C17 equatorial | 27.7 |
| 4 | C1-S2-C5-C6 -116°; C7-C8-B9-O10 177°; C8-B9-O10-H28 178°; C8-B9-O11-H29 180°; C12-C13-S14-O15 -48°; S14 on C17 equatorial | 36.7 |

CSC[P@@](C)Cc1nnco1

| conformer | shape | energy above the lowest (kJ/mol) |
| --- | --- | --- |
| 1 | C1-S2-C3-P4 -71°; S2-C3-P4-C5 -177°; C3-P4-C6-C7 -66°; P4-C6-C7-N8 81° | 0.0 |
| 2 | C1-S2-C3-P4 -74°; S2-C3-P4-C5 -173°; C3-P4-C6-C7 -47°; P4-C6-C7-N8 -84° | 1.3 |
| 3 | C1-S2-C3-P4 -153°; S2-C3-P4-C5 -26°; C3-P4-C6-C7 -36°; P4-C6-C7-N8 94° | 1.7 |
| 4 | C1-S2-C3-P4 73°; S2-C3-P4-C5 79°; C3-P4-C6-C7 -42°; P4-C6-C7-N8 -86° | 2.9 |
| 5 | C1-S2-C3-P4 76°; S2-C3-P4-C5 80°; C3-P4-C6-C7 78°; P4-C6-C7-N8 -88° | 4.1 |

C#C[C@@H](C)CCN

| conformer | shape | energy above the lowest (kJ/mol) |
| --- | --- | --- |
| 1 | C2-C3-C5-C6 56°; C3-C5-C6-N7 58°; C5-C6-N7-H17 166° | 0.0 |
| 2 | C2-C3-C5-C6 57°; C3-C5-C6-N7 60°; C5-C6-N7-H17 -67° | 1.9 |
| 3 | C2-C3-C5-C6 63°; C3-C5-C6-N7 180°; C5-C6-N7-H17 -56° | 2.5 |
| 4 | C2-C3-C5-C6 61°; C3-C5-C6-N7 -180°; C5-C6-N7-H17 176° | 2.6 |
| 5 | C2-C3-C5-C6 176°; C3-C5-C6-N7 -60°; C5-C6-N7-H17 64° | 5.9 |

C[C@@H]1[C@H]2OCC[C@@]2(C)CC[C@H]1[Si](C)(C)C

| conformer | shape | energy above the lowest (kJ/mol) |
| --- | --- | --- |
| 1 | C10-C11-Si12-C13 -37°; C1 on C2 equatorial; O4 on C3 equatorial; C6 on C7 axial; C8 on C7 equatorial; Si12 on C11 equatorial | 0.0 |
| 2 | C10-C11-Si12-C13 -44° | 8.4 |
| 3 | C10-C11-Si12-C13 174° | 11.6 |
| 4 | C10-C11-Si12-C13 -152° | 16.1 |